# Bond lengths and angles of CC(C)(C)c1ccc2c(NN)cccc2c1, computed (gas phase, atoms numbered as in the SMILES, hydrogens last)

{"bond": "C1-C2", "length_angstrom": 1.526}
{"bond": "C2-C3", "length_angstrom": 1.533}
{"bond": "C2-C4", "length_angstrom": 1.533}
{"bond": "C2-C5", "length_angstrom": 1.523}
{"bond": "C5:C6", "length_angstrom": 1.419}
{"bond": "C6:C7", "length_angstrom": 1.370}
{"bond": "C7:C8", "length_angstrom": 1.416}
{"bond": "C8:C9", "length_angstrom": 1.432}
{"bond": "C9-N10", "length_angstrom": 1.397}
{"bond": "N10-N11", "length_angstrom": 1.409}
{"bond": "C9:C12", "length_angstrom": 1.378}
{"bond": "C12:C13", "length_angstrom": 1.412}
{"bond": "C13:C14", "length_angstrom": 1.367}
{"bond": "C14:C15", "length_angstrom": 1.418}
{"bond": "C15:C16", "length_angstrom": 1.418}
{"bond": "C16:C5", "length_angstrom": 1.374}
{"bond": "C15:C8", "length_angstrom": 1.415}

{"angle": "C1-C2-C3", "value_degrees": 108.2}
{"angle": "C1-C2-C4", "value_degrees": 108.5}
{"angle": "C1-C2-C5", "value_degrees": 112.1}
{"angle": "C3-C2-C4", "value_degrees": 109.3}
{"angle": "C3-C2-C5", "value_degrees": 109.4}
{"angle": "C4-C2-C5", "value_degrees": 109.2}
{"angle": "C2-C5-C6", "value_degrees": 119.2}
{"angle": "C2-C5-C16", "value_degrees": 123.2}
{"angle": "C6-C5-C16", "value_degrees": 117.5}
{"angle": "C5-C6-C7", "value_degrees": 121.7}
{"angle": "C6-C7-C8", "value_degrees": 121.1}
{"angle": "C7-C8-C9", "value_degrees": 122.8}
{"angle": "C7-C8-C15", "value_degrees": 118.0}
{"angle": "C9-C8-C15", "value_degrees": 119.2}